Electron affinities of radicals, computed (gas phase, 298.15 K, ±0.03 eV)

{"radical": "[CH2]C(=O)c1nc2ccc(C=O)cc2[nH]1", "anion": "[CH2-]C(=O)c1nc2ccc(C=O)cc2[nH]1", "electron_affinity_ev": 2.760}
{"radical": "CC(=O)C1=Nc2ccc(C=O)cc2[N]1", "anion": "CC(=O)c1nc2ccc(C=O)cc2[n-]1", "electron_affinity_ev": 4.026}
{"radical": "[CH2]C(=O)c1nc2ccc(CN)cc2[nH]1", "anion": "[CH2-]C(=O)c1nc2ccc(CN)cc2[nH]1", "electron_affinity_ev": 2.507}
{"radical": "CC(=O)C1=Nc2ccc(CN)cc2[N]1", "anion": "CC(=O)c1nc2ccc(CN)cc2[n-]1", "electron_affinity_ev": 3.567}
{"radical": "[CH2]C(=O)c1nc2ccc(N(C)C)cc2[nH]1", "anion": "[CH2-]C(=O)c1nc2ccc(N(C)C)cc2[nH]1", "electron_affinity_ev": 2.368}
{"radical": "CC(=O)C1=Nc2ccc(N(C)C)cc2[N]1", "anion": "CC(=O)c1nc2ccc(N(C)C)cc2[n-]1", "electron_affinity_ev": 3.055}
{"radical": "[CH2]C(=O)c1nc2ccc(N)cc2[nH]1", "anion": "[CH2-]C(=O)c1nc2ccc(N)cc2[nH]1", "electron_affinity_ev": 2.339}
{"radical": "CC(=O)c1nc2ccc([NH])cc2[nH]1", "anion": "CC(=O)c1nc2ccc([NH-])cc2[nH]1", "electron_affinity_ev": 2.171}
{"radical": "CC(=O)C1=Nc2ccc(N)cc2[N]1", "anion": "CC(=O)c1nc2ccc(N)cc2[n-]1", "electron_affinity_ev": 3.061}